**Calculated bond strengths (isolated molecules, 298.15 K, ±0.5 kcal/mol)**

**COC(=O)c1cc(NC(C)=O)[nH]n1**

| bond | radicals formed | bond dissociation enthalpy (kcal/mol) |
| --- | --- | --- |
| C-H | COC(=O)c1[c]c(NC(C)=O)[nH]n1 + [H] (hydrogen atom) | 122.2 |
| C-N | COC(=O)c1c[c][nH]n1 + CC([NH])=O | 119.0 |
| C-C | CO[C]=O + CC(=O)Nc1c[c]n[nH]1 | 111.0 |
| C-O | C[O] (methoxy radical) + CC(=O)Nc1cc([C]=O)n[nH]1 | 99.7 |
| N-H | COC(=O)C1=N[N]C(NC(C)=O)=C1 + [H] (hydrogen atom) | 99.4 |
| C-H | [CH2]OC(=O)c1cc(NC(C)=O)[nH]n1 + [H] (hydrogen atom) | 99.1 |
| C-H | [CH2]C(=O)Nc1cc(C(=O)OC)n[nH]1 + [H] (hydrogen atom) | 97.9 |
| N-H | COC(=O)c1cc([N]C(C)=O)[nH]n1 + [H] (hydrogen atom) | 92.9 |
| C-C | COC(=O)c1cc(N[C]=O)[nH]n1 + [CH3] (methyl radical) | 91.5 |
| C-O | [CH3] (methyl radical) + CC(=O)Nc1cc(C([O])=O)n[nH]1 | 87.8 |
| C-N | COC(=O)c1cc([NH])[nH]n1 + C[C]=O (acetyl radical) | 81.3 |

**COC(=O)c1cc(O)[nH]n1**

| bond | radicals formed | bond dissociation enthalpy (kcal/mol) |
| --- | --- | --- |
| C-H | COC(=O)c1[c]c(O)[nH]n1 + [H] (hydrogen atom) | 122.5 |
| C-O | COC(=O)c1c[c][nH]n1 + [OH] (hydroxyl radical) | 116.3 |
| C-C | CO[C]=O + Oc1c[c]n[nH]1 | 110.3 |
| C-O | C[O] (methoxy radical) + O=[C]c1cc(O)[nH]n1 | 99.7 |
| C-H | [CH2]OC(=O)c1cc(O)[nH]n1 + [H] (hydrogen atom) | 99.1 |
| N-H | COC(=O)C1=N[N]C(O)=C1 + [H] (hydrogen atom) | 96.4 |
| C-O | [CH3] (methyl radical) + [O]C(=O)c1cc(O)[nH]n1 | 88.0 |
| O-H | COC(=O)c1cc([O])[nH]n1 + [H] (hydrogen atom) | 78.2 |